Computed geometry (isolated molecules, Å, at the energy minimum)

52
C19H28N4S
H 2.8008 -1.5472 -4.9431
H -0.2596 -1.0284 0.1477
N -0.3071 1.0242 -0.0880
C 0.2818 -0.2568 -0.4255
H -0.1885 -5.0859 -2.8848
H 0.6066 0.2685 -2.4418
C 0.7453 -1.8671 -2.3491
H -1.8524 -1.1677 -1.8246
N -2.2500 0.7566 3.0493
H -1.1087 3.2292 0.9195
H -0.0717 -3.2955 -0.9011
H 0.4617 3.0254 1.6829
H -3.2335 1.5392 5.3659
C -0.9400 4.1418 3.7079
C 0.9327 -1.8823 -3.8733
C 2.3243 -1.5566 -0.3712
C 2.2211 -1.0882 -4.1450
H -3.0976 0.3113 3.3590
H 2.5471 -2.9607 -1.9476
H 1.3946 -4.7128 -2.2019
H 0.0775 0.6517 1.9773
H 1.8617 -2.3458 0.2414
H -2.7870 3.6794 6.5010
C 0.0866 -0.5420 -1.9198
C -2.5941 2.2784 4.8994
H -1.6754 0.4157 -2.0733
H 1.9666 -0.0803 -4.4747
H 4.0168 -1.4103 -2.9129
C -2.0172 0.6717 1.6205
H -2.1053 -0.3704 1.3148
N -1.3062 -0.4886 -2.3412
N 1.7099 -0.2562 -0.1301
C -0.5719 2.6715 1.6934
H -0.2876 4.8668 3.2369
C -0.0646 -3.1089 -1.9777
H 3.0448 -0.0328 -2.4198
H 0.3437 1.7433 -0.3854
C -0.6202 1.1978 1.3257
C -2.3383 3.4805 5.5379
H 3.3761 -1.5013 -0.0874
H 1.8496 0.0135 0.8358
H 0.0674 -1.4629 -4.3807
C 2.1991 -1.9320 -1.8372
C -2.0262 1.9961 3.6523
C -1.1893 2.9415 3.0446
C 2.9948 -1.0499 -2.8072
C 0.5387 -4.2930 -2.7278
H -1.2982 5.3629 5.4370
C -1.5046 4.4245 4.9437
S 1.0732 -3.6460 -4.3439
H -2.7318 1.2616 1.0318
H -1.0953 -2.9836 -2.3098
SMILES: N[C@H]1[C@H](N[C@@H]2CNc3ccccc3C2)NC[C@@H]2CC[C@H]3SCC[C@@]231

36
C12H17N3O3S
C -0.3471 1.6601 1.5413
C 1.3299 -1.4253 -3.0306
H -3.3091 -1.3616 2.6869
H 1.5767 -2.4150 -2.6509
C -0.2890 1.1779 0.1013
H 3.2243 -0.4850 -2.0514
O -1.2278 1.3686 -0.6616
C -2.7515 -0.6418 2.0928
H 0.0104 2.6918 1.5238
H 0.9136 -0.6264 -4.8408
H -2.4467 0.6589 3.8836
H -1.3889 0.3022 -2.5267
O -0.9455 -0.3739 -3.0561
C 2.2073 -0.3559 -2.3902
H -0.2681 -1.5532 -1.4930
C 0.6280 -0.8884 3.5751
H 1.4943 0.2689 0.4245
N -1.7013 1.6463 2.1516
H 0.7990 -1.9516 3.4413
O 1.4560 -0.0802 2.6548
C -0.6180 -0.2882 2.8876
H -3.3762 -0.2292 1.3044
H 1.1232 1.1884 -3.6363
C -1.9995 0.3978 2.9262
N 0.8972 0.6585 -0.2907
S -1.1770 -1.3557 1.4956
C 0.0957 -0.8491 -2.2453
H 2.2434 1.8303 -2.3446
H 0.3834 1.4668 3.5009
H 0.7393 -2.2290 -4.7892
H 0.7942 -0.5648 4.6031
C 1.6513 1.0047 -2.7114
N 1.3303 -1.4717 -4.4720
C 0.3258 0.8322 2.6081
C 1.0087 0.1951 -1.6322
H -2.3862 1.7976 1.4202
SMILES: N[C@@H]1[C@H](O)[C@]2(NC(=O)[C@H]3N[C@H]4CS[C@]45CO[C@@H]35)C[C@H]12

18
C5H9NO2S
N -0.1928 1.2553 1.6483
C 1.0117 -0.9838 -0.1247
O -0.8440 -2.5128 0.1826
O 1.4657 0.9571 -1.5837
C -1.2182 -0.0309 -0.0900
C -0.2394 1.0903 0.1963
S -1.2571 -0.6322 -1.8211
H 0.7840 0.6139 -2.1729
H 1.6395 -1.5130 -0.8369
H -1.0867 1.5723 2.0010
H -1.7688 -2.6469 -0.0433
H -2.1746 -0.0436 0.4177
C -0.4567 -1.2804 -0.2812
H 0.4864 1.9640 1.8943
H 1.9162 0.9325 0.3621
C 1.1278 0.5408 -0.2780
H 1.2870 -1.2845 0.8871
H -0.4800 2.0017 -0.3577
SMILES: N[C@H]1[C@H](O)C[C@]2(O)S[C@H]12